**Calculated conformers (gas phase, atoms numbered as in the SMILES, hydrogens last, machine-learned potential, ±0.4 kJ/mol)**

**CC(=O)[C@@]1(N(CNN)c2ncc[nH]2)CCCNCC[C@H]1S(N)(=O)=O**

{"conformer": "1", "shape": "C1-C2-C4-N5 -51°; C2-C4-N5-C6 146°; C4-N5-C6-N7 77°; N5-C6-N7-N8 59°; C6-N7-N8-H31 82°; hydrogen bond N8-H···O23 2.02 Å; hydrogen bond N22-H···N10 2.01 Å", "relative_energy_kj_per_mol": 0.0}
{"conformer": "2", "shape": "C1-C2-C4-N5 174°; C2-C4-N5-C6 56°; C4-N5-C6-N7 -115°; N5-C6-N7-N8 177°; C6-N7-N8-H31 79°; hydrogen bond N7-H···O3 2.10 Å", "relative_energy_kj_per_mol": 27.2}
{"conformer": "3", "shape": "C1-C2-C4-N5 35°; C2-C4-N5-C6 50°; C4-N5-C6-N7 80°; N5-C6-N7-N8 107°; C6-N7-N8-H31 79°; hydrogen bond N22-H···N10 1.94 Å", "relative_energy_kj_per_mol": 28.5}
{"conformer": "4", "shape": "C1-C2-C4-N5 48°; C2-C4-N5-C6 47°; C4-N5-C6-N7 -138°; N5-C6-N7-N8 175°; C6-N7-N8-H31 156°", "relative_energy_kj_per_mol": 35.7}
{"conformer": "5", "shape": "C1-C2-C4-N5 49°; C2-C4-N5-C6 74°; C4-N5-C6-N7 -64°; N5-C6-N7-N8 -97°; C6-N7-N8-H31 -88°", "relative_energy_kj_per_mol": 38.1}

**C=Cc1ccc2cccc(C(C)(C)C)c2c1**

{"conformer": "1", "shape": "C1-C2-C3-C4 0°; C9-C10-C11-C12 -117°", "relative_energy_kj_per_mol": 0.0}
{"conformer": "2", "shape": "C1-C2-C3-C4 163°; C9-C10-C11-C12 117°", "relative_energy_kj_per_mol": 3.2}